Calculated positions (Å), a relaxed molecule. Atoms in no particular order

H1: at (3.156, -2.804, 0.316)
H2: at (0.777, -2.396, 0.875)
H3: at (-1.825, 2.787, 1.078)
H4: at (0.619, 1.124, 0.308)
C5: at (-1.028, -0.954, -0.620)
H6: at (-1.522, -0.591, -1.522)
C7: at (2.376, -1.039, -2.283)
H8: at (-0.633, 1.711, -0.788)
N9: at (-3.796, 0.702, 0.582)
H10: at (-0.728, 0.182, 2.354)
C11: at (-2.677, 0.413, 0.548)
C12: at (1.032, -0.758, -2.057)
C13: at (1.199, -1.998, -0.036)
H14: at (-0.155, 3.373, 0.948)
C15: at (-1.227, 0.084, 0.497)
O16: at (-0.514, 2.057, 2.513)
C17: at (-0.775, 2.505, 1.181)
H18: at (-1.541, -1.861, -0.299)
H19: at (-0.887, 2.686, 3.133)
C20: at (2.534, -2.222, -0.349)
O21: at (-0.835, -0.526, 1.704)
C22: at (-0.439, 1.374, 0.231)
H23: at (2.866, -0.673, -3.175)
N24: at (3.132, -1.756, -1.450)
C25: at (0.417, -1.244, -0.907)
H26: at (0.476, -0.176, -2.779)

SMILES: N#C[C@](O)(CCO)Cc1ccncc1